**Conformers of C[C@H](CC(=O)[C@]12CC[C@H]1CS2)O[C@@H]1CCCNC1 (computed, gas phase, atoms numbered as in the SMILES, hydrogens last, from a machine-learned potential, ±0.1 kcal/mol)**

{"conformer": "1", "shape": "C1-C2-C3-C4 176°; C2-C3-C4-O5 -53°; C3-C4-C6-C7 -73°; C1-C2-O12-C13 -87°; C2-O12-C13-C14 -84°; O12 on C13 equatorial", "relative_energy_kcal_per_mol": 0.00}
{"conformer": "2", "shape": "C1-C2-C3-C4 -67°; C2-C3-C4-O5 70°; C3-C4-C6-C7 158°; C1-C2-O12-C13 -68°; C2-O12-C13-C14 -129°; O12 on C13 equatorial", "relative_energy_kcal_per_mol": 2.08}
{"conformer": "3", "shape": "C1-C2-C3-C4 76°; C2-C3-C4-O5 -89°; C3-C4-C6-C7 -75°; C1-C2-O12-C13 -154°; C2-O12-C13-C14 -156°; O12 on C13 equatorial", "relative_energy_kcal_per_mol": 2.70}
{"conformer": "4", "shape": "C1-C2-C3-C4 180°; C2-C3-C4-O5 -51°; C3-C4-C6-C7 -68°; C1-C2-O12-C13 -77°; C2-O12-C13-C14 -57°", "relative_energy_kcal_per_mol": 4.65}
{"conformer": "5", "shape": "C1-C2-C3-C4 74°; C2-C3-C4-O5 8°; C3-C4-C6-C7 -63°; C1-C2-O12-C13 37°; C2-O12-C13-C14 -170°; O12 on C13 equatorial", "relative_energy_kcal_per_mol": 4.95}